## Computed bonds broken and formed (gas phase, 298.15 K, bond dissociation enthalpies in kJ/mol, ±1.9 kJ/mol)

C=C(O)C=COC + methane, C → C=C(O)C=CC + methanol, CO; broken C-O in C=C(O)C=COC 423.9, C-H in methane, C 438.0; formed C-C in C=C(O)C=CC 427.4, O-H in methanol, CO 438.1; ΔH 861.9 - 865.5 = -3.6 kJ/mol